**Electron affinities of radicals (computed, isolated molecules, 298.15 K, ±2 kJ/mol)**

| radical | anion | electron affinity (kJ/mol) |
| --- | --- | --- |
| CCc1c[nH]c2cc([S])ccc12 | CCc1c[nH]c2cc([S-])ccc12 | 207.7 |
| CCC1=C[N]c2cc(SC)ccc21 | CCc1c[n-]c2cc(SC)ccc12 | 236.4 |
| CCC1=C[N]c2cc(S)ccc21 | CCc1c[n-]c2cc(S)ccc12 | 241.0 |
| CCc1ccc2c(c1)[N]C=C2Br | CCc1ccc2c(Br)c[n-]c2c1 | 253.4 |
| CCc1ccc2c(c1)[N]C=C2C(=O)OC | CCc1ccc2c(C(=O)OC)c[n-]c2c1 | 287.0 |
| CCc1ccc2c(c1)[N]C=C2C(=O)O | CCc1ccc2c(C(=O)O)c[n-]c2c1 | 296.3 |
| CCc1ccc2c(c1)[N]C=C2C#N | CCc1ccc2c(C#N)c[n-]c2c1 | 306.1 |
| CCc1ccc2c(C([O])=O)c[nH]c2c1 | CCc1ccc2c(C(=O)[O-])c[nH]c2c1 | 331.3 |